**Computed electron affinities of radicals (gas phase, 298.15 K, machine-learned potential, ±2 kJ/mol)**

| radical | anion | electron affinity (kJ/mol) |
| --- | --- | --- |
| CN(C)COS([O])(=O)=O | CN(C)COS(=O)(=O)[O-] | 412 |
| CCCOS([O])(=O)=O | CCCOS(=O)(=O)[O-] | 456 |
| CC(C)COS([O])(=O)=O | CC(C)COS(=O)(=O)[O-] | 458 |
| COCCOS([O])(=O)=O | COCCOS(=O)(=O)[O-] | 471 |
| N#CCCOS([O])(=O)=O | N#CCCOS(=O)(=O)[O-] | 508 |